**Electron affinities of radicals (computed, gas phase, 298.15 K, ±2 kJ/mol)**

| radical | anion | electron affinity (kJ/mol) |
| --- | --- | --- |
| [CH2]C(=O)c1cscc1O | [CH2-]C(=O)c1cscc1O | 257.7 |
| CC(=O)c1cscc1[O] | CC(=O)c1cscc1[O-] | 242.7 |